## Tautomeric equilibria (computed, isolated molecules, 298.15 K, ±0.4 kcal/mol)

tautomer A,tautomer B,ΔH (A to B) (kcal/mol),ΔG (A to B) (kcal/mol)
OC(Br)=CCl,O=C(Br)CCl,-16.2,-16.7
OC(O)=C1CN=NN1,O=C(O)C1CN=NN1,-26.6,-26.0
O=C(O)C1CNN=N1,O=C(O)C1CN=NN1,-1.9,-1.7
OC(O)=C1CNN=N1,O=C(O)C1CN=NN1,-18.9,-18.7
O=C(O)C1=NNNC1,O=C(O)C1CN=NN1,-11.3,-11.3
[O-][N+](O)=Cn1cnnn1,O=[N+]([O-])Cn1cnnn1,-10.4,-10.6